**Calculated electron affinities of radicals (isolated molecules, 298.15 K, ±0.6 kcal/mol)**

| radical | anion | electron affinity (kcal/mol) |
| --- | --- | --- |
| N[CH]C(=O)Nc1cccc(C(F)(F)F)c1 | N[CH-]C(=O)Nc1cccc(C(F)(F)F)c1 | 37.0 |
| NCC(=O)[N]c1cccc(C(F)(F)F)c1 | NCC(=O)[N-]c1cccc(C(F)(F)F)c1 | 73.8 |
| [O]C(=O)N1CCCCC1=O | O=C([O-])N1CCCCC1=O | 80.6 |